Proton affinities of FC1COC2COCC12, computed (isolated molecules, 298.15 K, ±0.5 kcal/mol)

| ion formed | atom | proton affinity (kcal/mol) |
| --- | --- | --- |
| FC1COC2C[OH+]CC12 | O | 193.9 |
| FC1C[OH+]C2COCC12 | O | 193.4 |